# Enthalpies of isomers of C19H26FNO2, computed (gas phase, 298.15 K, ±0.014 eV)

isomer: relative enthalpy (eV)
- COc1cccc(F)c1CC(=O)[C@@H]1CCC[C@@H]2CCCCN[C@H]21: 0.000
- COc1cccc(F)c1CC(=O)[C@@H]1CCC[C@@H]2CCCCN[C@@H]21: 0.114
- COc1cccc(F)c1CC(=O)[C@@H]1CCC[C@H]2CCCCN[C@H]21: 0.175
- COc1cccc(F)c1CC(=O)[C@@H]1CCC[C@H]2CCCCN[C@@H]21: 0.179